Enthalpies of isomers of C12H23NOS2 (computed, isolated molecules, 298.15 K, machine-learned potential, ±1.1 kJ/mol)

isomer: ΔH relative to the lowest isomer listed (kJ/mol)
- CCO[C@H]1CC[C@@H]2CCSSC[C@H]2[C@@H]1NC: 0.0
- CCO[C@H]1CC[C@H]2CCSSC[C@H]2[C@H]1NC: 5.4
- CCO[C@H]1CC[C@@H]2CCSSC[C@H]2[C@H]1NC: 6.0
- CCO[C@H]1CC[C@H]2CCSSC[C@H]2[C@@H]1NC: 7.6